# Calculated bond lengths and angles of N#CCNC(=O)[C@@H](N)Cc1ccccc1 (gas phase, atoms numbered as in the SMILES, hydrogens last)

| bond | length (Å) |
| --- | --- |
| N1#C2 | 1.156 |
| C2-C3 | 1.475 |
| C3-N4 | 1.437 |
| N4-C5 | 1.353 |
| C5=O6 | 1.220 |
| C5-C7 | 1.528 |
| C7-N8 | 1.461 |
| C7-C9 | 1.541 |
| C9-C10 | 1.506 |
| C10:C11 | 1.398 |
| C11:C12 | 1.390 |
| C12:C13 | 1.392 |
| C13:C14 | 1.390 |
| C14:C15 | 1.392 |
| C15:C10 | 1.396 |
| C3-H16 | 1.087 |
| C3-H17 | 1.088 |
| N4-H18 | 1.008 |
| C7-H19 | 1.091 |
| N8-H20 | 1.014 |
| N8-H21 | 1.009 |
| C9-H22 | 1.091 |
| C9-H23 | 1.089 |
| C11-H24 | 1.082 |
| C12-H25 | 1.081 |
| C13-H26 | 1.081 |
| C14-H27 | 1.081 |
| C15-H28 | 1.083 |

| angle | value (degrees) |
| --- | --- |
| N1-C2-C3 | 179.1 |
| C2-C3-N4 | 112.2 |
| C3-N4-C5 | 120.1 |
| N4-C5-O6 | 122.9 |
| N4-C5-C7 | 115.3 |
| O6-C5-C7 | 121.8 |
| C5-C7-N8 | 111.4 |
| C5-C7-C9 | 108.8 |
| N8-C7-C9 | 114.3 |
| C7-C9-C10 | 111.7 |
| C9-C10-C11 | 120.8 |
| C9-C10-C15 | 120.6 |
| C11-C10-C15 | 118.5 |
| C10-C11-C12 | 120.7 |